## Calculated heats of reaction (gas phase, 298.15 K, ±0.03 eV)

reaction: heat of reaction (eV); Gibbs energy of reaction (eV)
C[Si](C)(C)C(O)C(=O)CS(C)(=O)=O + chlorine, ClCl → C[Si](C)(C)C(O)C(=O)CS(=O)(=O)CCl + hydrogen chloride, Cl: -0.927; -0.901
C[Si](C)(C)C(O)C(=O)CS(C)(=O)=O + methanol, CO → COC(O)(CS(C)(=O)=O)C(O)[Si](C)(C)C: -0.281; 0.324
C[Si](C)(C)C(O)C(=O)CS(C)(=O)=O → C[Si](C)(C)C(=O)C(=O)CS(C)(=O)=O + hydrogen, [H][H]: 1.123; 0.708
C[Si](C)(C)C(O)C(=O)CS(C)(=O)=O + hydrogen, [H][H] → C[Si](C)(C)C(O)C(O)CS(C)(=O)=O: -0.577; -0.206
C#Cc1cccc(NC(=O)C[N+](=O)[O-])c1 + water, O → C#Cc1cccc(N)c1 + O=C(O)C[N+](=O)[O-]: 0.222; 0.125
C#Cc1cccc(NC(=O)C[N+](=O)[O-])c1 + chlorine, ClCl → C#Cc1cc(NC(=O)C[N+](=O)[O-])ccc1Cl + hydrogen chloride, Cl: -1.204; -1.175
C#Cc1cccc(NC(=O)C[N+](=O)[O-])c1 + methane, C → C#Cc1cccc(NC=O)c1 + CC[N+](=O)[O-]: 0.198; 0.081
C#Cc1cccc(NC(=O)C[N+](=O)[O-])c1 + methane, C → acetylene, C#C + Cc1cccc(NC(=O)C[N+](=O)[O-])c1: 0.323; 0.293
FC1CCCC(Cl)O1 + chlorine, ClCl → FC1(Cl)CCCC(Cl)O1 + hydrogen chloride, Cl: -1.325; -1.291
FC1CCCC(Cl)O1 → FC1CCC=CO1 + hydrogen chloride, Cl: 0.550; 0.072
FC1CCCC(Cl)O1 + water, O → OC1CCCC(F)O1 + hydrogen chloride, Cl: -0.055; -0.035
FC1CCCC(Cl)O1 + chlorine, ClCl → FC1CCC(Cl)C(Cl)O1 + hydrogen chloride, Cl: -1.256; -1.226
O=[N+]([O-])C1CCCCC1O → O=[N+]([O-])C1C=CCCC1 + water, O: 0.572; 0.052
O=[N+]([O-])C1CCCCC1O + chlorine, ClCl → O=[N+]([O-])C1C(O)CCCC1Cl + hydrogen chloride, Cl: -1.208; -1.202
O=[N+]([O-])C1CCCCC1O + chlorine, ClCl → O=[N+]([O-])C1(Cl)CCCCC1O + hydrogen chloride, Cl: -1.098; -1.049
O=[N+]([O-])C1CCCCC1O → O=[N+]([O-])C1=CCCCC1 + water, O: 0.505; -0.010